Acidities (computed, isolated molecules, 298.15 K, ±0.5 kcal/mol)

O=C(CBr)OCCl

{"ion_formed": "O=C([CH-]Br)OCCl", "atom": "C", "deprotonation_enthalpy_kcal_per_mol": 353.1}

O=C(CBr)OCF

{"ion_formed": "O=C([CH-]Br)OCF", "atom": "C", "deprotonation_enthalpy_kcal_per_mol": 351.3}

O=C(CBr)OCOc1ccccc1

{"ion_formed": "O=C([CH-]Br)OCOc1ccccc1", "atom": "C", "deprotonation_enthalpy_kcal_per_mol": 350.8}

O=C(CBr)OCc1ccccc1

{"ion_formed": "O=C([CH-]Br)OCc1ccccc1", "atom": "C", "deprotonation_enthalpy_kcal_per_mol": 356.9}

O=C(CBr)OCc1ccncc1

{"ion_formed": "O=C([CH-]Br)OCc1ccncc1", "atom": "C", "deprotonation_enthalpy_kcal_per_mol": 352.2}

O=C(CC(F)(F)F)OCBr

{"ion_formed": "O=C([CH-]C(F)(F)F)OCBr", "atom": "C", "deprotonation_enthalpy_kcal_per_mol": 343.7}

O=C(CC(F)(F)F)OCC(F)(F)F

{"ion_formed": "O=C([CH-]C(F)(F)F)OCC(F)(F)F", "atom": "C", "deprotonation_enthalpy_kcal_per_mol": 341.8}

O=C(CC(F)(F)F)OCC1CC1

{"ion_formed": "O=C([CH-]C(F)(F)F)OCC1CC1", "atom": "C", "deprotonation_enthalpy_kcal_per_mol": 350.7}